# Effects of one substituent, calculated (gas phase, 298.15 K, ±2 kJ/mol)

## Bond dissociation enthalpy

substituent,molecule,product,bond dissociation enthalpy (kJ/mol)
methyl,CCNC(=O)c1cccc(C=O)c1,CC[N]C(=O)c1cccc(C=O)c1 + [H],446
vinyl,C=CCNC(=O)c1cccc(C=O)c1,C=CC[N]C(=O)c1cccc(C=O)c1 + [H],446
bromo,O=Cc1cccc(C(=O)NCBr)c1,O=Cc1cccc(C(=O)[N]CBr)c1 + [H],449
aminomethyl,NCCNC(=O)c1cccc(C=O)c1,NCC[N]C(=O)c1cccc(C=O)c1 + [H],452
formyl,O=CCNC(=O)c1cccc(C=O)c1,O=CC[N]C(=O)c1cccc(C=O)c1 + [H],456

## Deprotonation enthalpy

substituent,molecule,product,deprotonation enthalpy (kJ/mol)
methylthio,CSCCCCCC=O,CSCCCC[CH-]C=O,1511
tert-butyl,CC(C)(C)CCCCCC=O,CC(C)(C)CCCC[CH-]C=O,1512
aminomethyl,NCCCCCCC=O,NCCCCC[CH-]C=O,1514
methoxy,COCCCCCC=O,COCCCC[CH-]C=O,1515
dimethylamino,CN(C)CCCCCC=O,CN(C)CCCC[CH-]C=O,1519

## Proton affinity

substituent,molecule,product,proton affinity (kJ/mol)
nitro,CCCC(C#N)[N+](=O)[O-],CCCC(C#[NH+])[N+](=O)[O-],753
H,CCCCC#N,CCCCC#[NH+],801
4-fluorophenyl,CCCC(C#N)c1ccc(F)cc1,CCCC(C#[NH+])c1ccc(F)cc1,810
methyl,CCCC(C)C#N,CCCC(C)C#[NH+],810
cyclobutyl,CCCC(C#N)C1CCC1,CCCC(C#[NH+])C1CCC1,821